Conformers, calculated (isolated molecules, atoms numbered as in the SMILES, hydrogens last, from a machine-learned potential, ±0.4 kJ/mol):

NCCC(O)(O)Br:

{"conformer": "1", "shape": "H8-N1-C2-C3 78°; N1-C2-C3-C4 57°; C2-C3-C4-O5 178°; C3-C4-O5-H14 169°; C3-C4-O6-H15 35°; hydrogen bond O6-H···N1 1.81 Å", "relative_energy_kj_per_mol": 0.0}
{"conformer": "2", "shape": "H8-N1-C2-C3 76°; N1-C2-C3-C4 65°; C2-C3-C4-O5 67°; C3-C4-O5-H14 -169°; C3-C4-O6-H15 30°; hydrogen bond O6-H···N1 1.82 Å", "relative_energy_kj_per_mol": 9.4}
{"conformer": "3", "shape": "H8-N1-C2-C3 55°; N1-C2-C3-C4 39°; C2-C3-C4-O5 -93°; C3-C4-O5-H14 173°; C3-C4-O6-H15 -58°; hydrogen bond O6-H···N1 1.94 Å", "relative_energy_kj_per_mol": 24.9}

NCCC(O)(O)CC(=O)O:

{"conformer": "1", "shape": "H11-N1-C2-C3 -74°; N1-C2-C3-C4 -64°; C2-C3-C4-O5 60°; C3-C4-O5-H17 -35°; C3-C4-O6-H18 169°; hydrogen bond O5-H···N1 1.82 Å; hydrogen bond O10-H···O5 1.80 Å", "relative_energy_kj_per_mol": 0.0}
{"conformer": "2", "shape": "H11-N1-C2-C3 -61°; N1-C2-C3-C4 80°; C2-C3-C4-O5 -54°; C3-C4-O5-H17 170°; C3-C4-O6-H18 67°; hydrogen bond N1-H···O5 2.20 Å; hydrogen bond O5-H···O9 1.92 Å", "relative_energy_kj_per_mol": 14.2}
{"conformer": "3", "shape": "H11-N1-C2-C3 -69°; N1-C2-C3-C4 -80°; C2-C3-C4-O5 -175°; C3-C4-O5-H17 -169°; C3-C4-O6-H18 -75°; hydrogen bond O5-H···O9 1.91 Å", "relative_energy_kj_per_mol": 15.3}
{"conformer": "4", "shape": "H11-N1-C2-C3 -73°; N1-C2-C3-C4 -65°; C2-C3-C4-O5 -63°; C3-C4-O5-H17 101°; C3-C4-O6-H18 -28°; hydrogen bond O6-H···N1 1.85 Å; hydrogen bond O10-H···O5 1.85 Å", "relative_energy_kj_per_mol": 16.8}
{"conformer": "5", "shape": "H11-N1-C2-C3 56°; N1-C2-C3-C4 175°; C2-C3-C4-O5 179°; C3-C4-O5-H17 71°; C3-C4-O6-H18 170°; hydrogen bond O6-H···O9 1.93 Å", "relative_energy_kj_per_mol": 16.9}